Conformers of CSc1csc(NC(C)=O)n1 (calculated, isolated molecules, atoms numbered as in the SMILES, hydrogens last, from a machine-learned potential, ±0.4 kJ/mol):

{"conformer": "1", "shape": "C1-S2-C3-C4 139°; S5-C6-N7-C8 -1°; C6-N7-C8-C9 -178°", "delta_e_kj_per_mol": 0.00}
{"conformer": "2", "shape": "C1-S2-C3-C4 136°; S5-C6-N7-C8 -1°; C6-N7-C8-C9 -179°", "delta_e_kj_per_mol": 0.20}
{"conformer": "3", "shape": "C1-S2-C3-C4 178°; S5-C6-N7-C8 -1°; C6-N7-C8-C9 -178°", "delta_e_kj_per_mol": 1.66}
{"conformer": "4", "shape": "C1-S2-C3-C4 -142°; S5-C6-N7-C8 -175°; C6-N7-C8-C9 0°", "delta_e_kj_per_mol": 17.46}